Bond strengths (computed, gas phase, 298.15 K, ±0.5 kcal/mol)

Nc1cccc(S)n1:

bond: radicals formed; bond dissociation enthalpy (kcal/mol)
C-H: Nc1cc[c]c(S)n1 + [H] (hydrogen atom); 115.0
C-H: Nc1[c]ccc(S)n1 + [H] (hydrogen atom); 114.0
C-H: Nc1c[c]cc(S)n1 + [H] (hydrogen atom); 112.2
C-N: [NH2] (amino radical) + Sc1ccc[c]n1; 105.7
N-H: [NH]c1cccc(S)n1 + [H] (hydrogen atom); 94.6
C-S: Nc1ccc[c]n1 + [SH] (sulfanyl radical); 85.2
S-H: Nc1cccc([S])n1 + [H] (hydrogen atom); 84.9

O=C(O)c1cccc(C(=O)O)n1:

C-H: O=C(O)c1[c]ccc(C(=O)O)n1 + [H] (hydrogen atom); 115.8
C-H: O=C(O)c1c[c]cc(C(=O)O)n1 + [H] (hydrogen atom); 113.2
O-H: [O]C(=O)c1cccc(C(=O)O)n1 + [H] (hydrogen atom); 110.7
C-O: O=[C]c1cccc(C(=O)O)n1 + [OH] (hydroxyl radical); 110.3
C-C: O=[C]O + O=C(O)c1ccc[c]n1; 100.5

O=C(O)c1cccc(Cc2ccccc2)n1:

C-H: O=C(O)c1[c]ccc(Cc2ccccc2)n1 + [H] (hydrogen atom); 116.2
C-H: O=C(O)c1cc[c]c(Cc2ccccc2)n1 + [H] (hydrogen atom); 114.1
C-H: O=C(O)c1cccc(Cc2cc[c]cc2)n1 + [H] (hydrogen atom); 113.1
C-H: O=C(O)c1cccc(Cc2[c]cccc2)n1 + [H] (hydrogen atom); 113.0
C-O: O=[C]c1cccc(Cc2ccccc2)n1 + [OH] (hydroxyl radical); 112.9
C-H: O=C(O)c1cccc(Cc2c[c]ccc2)n1 + [H] (hydrogen atom); 112.7
O-H: [O]C(=O)c1cccc(Cc2ccccc2)n1 + [H] (hydrogen atom); 112.6
C-H: O=C(O)c1c[c]cc(Cc2ccccc2)n1 + [H] (hydrogen atom); 112.5
C-C: O=[C]O + [c]1cccc(Cc2ccccc2)n1; 102.9
C-C: [CH2]c1cccc(C(=O)O)n1 + [c]1ccccc1 (phenyl radical); 92.3
C-C: O=C(O)c1ccc[c]n1 + [CH2]c1ccccc1 (benzyl radical); 89.5
C-H: O=C(O)c1cccc([CH]c2ccccc2)n1 + [H] (hydrogen atom); 84.2

O=C(O)c1cccc(S)n1:

C-H: O=C(O)c1[c]ccc(S)n1 + [H] (hydrogen atom); 116.7
C-H: O=C(O)c1cc[c]c(S)n1 + [H] (hydrogen atom); 114.4
C-H: O=C(O)c1c[c]cc(S)n1 + [H] (hydrogen atom); 112.9
C-O: O=[C]c1cccc(S)n1 + [OH] (hydroxyl radical); 112.2
O-H: [O]C(=O)c1cccc(S)n1 + [H] (hydrogen atom); 112.1
C-C: O=[C]O + Sc1ccc[c]n1; 102.3
S-H: O=C(O)c1cccc([S])n1 + [H] (hydrogen atom); 86.0
C-S: O=C(O)c1ccc[c]n1 + [SH] (sulfanyl radical); 85.8

O=Cc1cccc(Br)n1:

C-H: O=Cc1[c]ccc(Br)n1 + [H] (hydrogen atom); 116.0
C-H: O=Cc1cc[c]c(Br)n1 + [H] (hydrogen atom); 114.7
C-H: O=Cc1c[c]cc(Br)n1 + [H] (hydrogen atom); 112.7
C-C: [CH]=O (formyl radical) + Brc1ccc[c]n1; 94.4
C-H: O=[C]c1cccc(Br)n1 + [H] (hydrogen atom); 93.8
C-Br: O=Cc1ccc[c]n1 + [Br] (bromine atom); 77.6

O=Cc1cccc(C2CC2)n1:

C-H: O=Cc1[c]ccc(C2CC2)n1 + [H] (hydrogen atom); 114.0
C-H: O=Cc1cc[c]c(C2CC2)n1 + [H] (hydrogen atom); 111.7
C-H: O=Cc1c[c]cc(C2CC2)n1 + [H] (hydrogen atom); 110.5
C-C: O=Cc1ccc[c]n1 + [CH]1CC1; 110.1
C-H: O=Cc1cccc(C2[CH]C2)n1 + [H] (hydrogen atom); 108.6
C-H: O=Cc1cccc([C]2CC2)n1 + [H] (hydrogen atom); 99.7
C-C: [CH]=O (formyl radical) + [c]1cccc(C2CC2)n1; 94.1
C-H: O=[C]c1cccc(C2CC2)n1 + [H] (hydrogen atom); 91.5

O=Cc1cccc(C=O)n1:

C-H: O=Cc1[c]ccc(C=O)n1 + [H] (hydrogen atom); 115.6
C-H: O=Cc1c[c]cc(C=O)n1 + [H] (hydrogen atom); 112.6
C-C: [CH]=O (formyl radical) + O=Cc1ccc[c]n1; 94.0
C-H: O=[C]c1cccc(C=O)n1 + [H] (hydrogen atom); 93.5

O=Cc1cccc(CO)n1:

C-H: O=Cc1[c]ccc(CO)n1 + [H] (hydrogen atom); 115.9
C-H: O=Cc1cc[c]c(CO)n1 + [H] (hydrogen atom); 113.7
C-H: O=Cc1c[c]cc(CO)n1 + [H] (hydrogen atom); 112.6
O-H: [O]Cc1cccc(C=O)n1 + [H] (hydrogen atom); 106.1
C-C: O=Cc1ccc[c]n1 + [CH2]O; 97.9
C-C: [CH]=O (formyl radical) + OCc1ccc[c]n1; 94.5
C-H: O=[C]c1cccc(CO)n1 + [H] (hydrogen atom); 93.2
C-O: [CH2]c1cccc(C=O)n1 + [OH] (hydroxyl radical); 84.2
C-H: O=Cc1cccc([CH]O)n1 + [H] (hydrogen atom); 79.6